## Enthalpies of isomers of C8H13ClS, calculated (gas phase, 298.15 K, ±0.2 kcal/mol)

isomer: enthalpy above the lowest of these (kcal/mol)
C=C[C@@H](CCl)C[C@H](S)C=C: 0.6
C=C[C@@H](CCl)C[C@@H](S)C=C: 0.0